**Conformers (calculated, gas phase, atoms numbered as in the SMILES, hydrogens last, ±0.4 kJ/mol)**

C=C(/C=C/F)CCO:

conformer: shape, relative energy (kJ/mol)
1: C1-C2-C3-C4 179°; C1-C2-C6-C7 97°; C2-C6-C7-O8 -64°; C6-C7-O8-H17 54°, 0.0
2: C1-C2-C3-C4 180°; C1-C2-C6-C7 93°; C2-C6-C7-O8 66°; C6-C7-O8-H17 -65°, 3.5
3: C1-C2-C3-C4 -178°; C1-C2-C6-C7 -12°; C2-C6-C7-O8 -67°; C6-C7-O8-H17 52°, 4.3
4: C1-C2-C3-C4 177°; C1-C2-C6-C7 101°; C2-C6-C7-O8 175°; C6-C7-O8-H17 65°, 5.8
5: C1-C2-C3-C4 180°; C1-C2-C6-C7 0°; C2-C6-C7-O8 180°; C6-C7-O8-H17 -179°, 6.4

C=C(/C=C/F)CCl:

1: C1-C2-C3-C4 -179°; C1-C2-C6-Cl7 111°, 0.0
2: C1-C2-C3-C4 180°; C1-C2-C6-Cl7 0°, 3.7
3: C1-C2-C3-C4 41°; C1-C2-C6-Cl7 115°, 7.8
4: C1-C2-C3-C4 -43°; C1-C2-C6-Cl7 117°, 8.3
5: C1-C2-C3-C4 -44°; C1-C2-C6-Cl7 -3°, 10.8

C=C(/C=C\F)CCl:

1: C1-C2-C3-C4 180°; C1-C2-C6-Cl7 0°, 0.0
2: C1-C2-C3-C4 172°; C1-C2-C6-Cl7 109°, 0.5
3: C1-C2-C3-C4 12°; C1-C2-C6-Cl7 116°, 2.7
4: C1-C2-C3-C4 -3°; C1-C2-C6-Cl7 -1°, 8.3

C=C(/C=C/F)CN:

1: C1-C2-C3-C4 -176°; C1-C2-C6-N7 119°; C2-C6-N7-H14 -177°, 0.0
2: C1-C2-C3-C4 180°; C1-C2-C6-N7 0°; C2-C6-N7-H14 -60°, 0.4
3: C1-C2-C3-C4 -178°; C1-C2-C6-N7 -5°; C2-C6-N7-H14 174°, 2.1
4: C1-C2-C3-C4 39°; C1-C2-C6-N7 117°; C2-C6-N7-H14 172°, 8.0
5: C1-C2-C3-C4 44°; C1-C2-C6-N7 2°; C2-C6-N7-H14 -60°, 8.4

C=C(/C=C/F)P(C)C:

1: C1-C2-C3-C4 168°; C1-C2-P6-C7 107°, 0.0
2: C1-C2-C3-C4 46°; C1-C2-P6-C7 -14°, 5.0
3: C1-C2-C3-C4 47°; C1-C2-P6-C7 124°, 6.0
4: C1-C2-C3-C4 -180°; C1-C2-P6-C7 128°, 11.0

C=C(/C=C\F)P(C)C:

1: C1-C2-C3-C4 170°; C1-C2-P6-C7 14°, 0.0
2: C1-C2-C3-C4 33°; C1-C2-P6-C7 -13°, 1.7
3: C1-C2-C3-C4 35°; C1-C2-P6-C7 122°, 3.0
4: C1-C2-C3-C4 180°; C1-C2-P6-C7 50°, 17.5